**Proton affinities (computed, gas phase, 298.15 K, from a machine-learned potential, ±0.02 eV)**

OCC1OC1O

ion formed: atom | proton affinity (eV)
- OC1OC1C[OH2+]: O | 8.359

CCCSCC(=O)OC

- CCC[SH+]CC(=O)OC: S | 8.880
- CCCSCC(=[OH+])OC: O | 8.877
- CCCSCC(=O)[OH+]C: O | 8.074

Cc1nc(O)co1

- Cc1[nH+]c(O)co1: N | 9.236
- Cc1nc([OH2+])co1: O | 7.412

OC(S)CBr

- OC([SH2+])CBr: S | 8.113
- [OH2+]C(S)CBr: O | 7.988

N#CCCS(=O)(=O)O

- [NH+]#CCCS(=O)(=O)O: N | 8.061
- N#CCCS(=O)(O)=[OH+]: O | 7.804
- N#CCCS(=O)(=O)[OH2+]: O | 7.268

COCOC(=O)NCN

- COCOC(=O)NC[NH3+]: N | 9.585
- COCOC(=[OH+])NCN: O | 9.474

NCCC(O)CO

- [NH3+]CCC(O)CO: N | 9.955

C=CCOCC=CSC

- C=CC[OH+]CC=CSC: O | 9.026
- C=CCOCC=C[SH+]C: S | 8.816